## Reaction energies, computed (isolated molecules, 298.15 K, ±0.03 eV)

reaction: type | reaction enthalpy (eV)
OC(=COC(F)(F)F)C[SiH3] + methane, C → CC(O)=COC(F)(F)F + C[SiH3]: exchange of groups with methane | 0.006
N#CCC(=O)NCC=O + water, O → N#CCC(=O)O + NCC=O: hydrolysis of the C(=O)-N bond | 0.398
CN(C=CP(C)C)CCO → CN(C=CP(C)C)CC=O + hydrogen, [H][H]: loss of hydrogen from the alcohol | 0.837
OCCN=CC=CCc1ccccc1 + hydrogen, [H][H] → OCCN=CCCCc1ccccc1: hydrogenation of the C=C bond | -1.112
O=C(O)CS(=O)(=O)NCCc1ccccc1 + chlorine, ClCl → O=C(O)C(Cl)S(=O)(=O)NCCc1ccccc1 + hydrogen chloride, Cl: chlorination of a saturated carbon | -0.971
CNCc1c(B(O)O)cnn1C(=O)Oc1nc(C#N)c([N+](=O)[O-])[nH]1 + methane, C → hydrogen cyanide, C#N + CNCc1c(B(O)O)cnn1C(=O)Oc1nc(C)c([N+](=O)[O-])[nH]1: exchange of groups with methane | -0.026
CC(=O)NCC(=O)OCCl + water, O → CC(=O)NCC(=O)O + OCCl: hydrolysis of the C(=O)-O bond | 0.014
COC(O)(CCl)CC(N)=O → COC(=CC(N)=O)CCl + water, O: loss of water | 0.785